# Calculated geometry (isolated molecules, Å, at the energy minimum)

26
C7H13BrN2O2S
H -1.388 1.354 0.852
H 1.230 -0.080 -1.143
H 0.183 2.177 2.984
O -1.538 1.304 -1.349
H -1.819 0.688 -3.856
H -0.114 3.181 1.743
H 2.507 -1.189 2.626
C 0.576 1.119 0.499
C 0.335 0.005 -0.523
H -2.915 -0.306 -2.881
O -0.895 -0.536 -2.454
C 1.245 -1.831 0.995
C -0.802 0.352 -1.458
H -1.886 -1.078 -4.121
H -0.121 -2.098 -0.635
C 1.649 -0.831 2.062
C 0.085 -1.358 0.135
N -0.489 2.385 2.258
N -0.552 1.241 1.411
H -0.790 -1.286 0.786
H 0.804 -0.707 2.741
Br 2.778 -2.294 -0.132
H 0.985 -2.775 1.468
S 2.107 0.788 1.413
H 0.778 2.058 -0.035
C -1.954 -0.283 -3.387

Structure: COC(=O)[C@@H]1C[C@@H](Br)CS[C@@H]1NN

26
C7H13BrN2O2S
N -2.142 -0.248 -2.218
Br 3.710 1.395 -0.925
C 1.355 0.427 0.324
O -1.525 -1.076 2.073
N -1.318 0.032 -1.096
H 2.548 -0.620 -2.770
H 0.884 1.350 -0.016
H 0.804 -1.559 0.947
H -2.605 1.253 2.585
H -1.406 2.401 3.247
S 0.649 -1.743 -1.941
C 0.306 -0.657 0.586
H 2.946 -0.882 -0.341
C -1.614 1.363 3.016
H 1.262 0.542 -2.453
C -0.480 -1.061 -0.666
H -2.966 -0.721 -1.875
H -1.655 -0.881 -2.850
C 1.779 -0.333 -2.056
H -0.768 0.848 -1.328
H -1.129 -1.899 -0.412
H -1.538 0.745 3.906
C 2.379 -0.027 -0.701
O -0.621 0.977 2.057
C -0.715 -0.293 1.649
H 1.860 0.670 1.257

Structure: COC(=O)[C@@H]1C[C@H](Br)CS[C@@H]1NN

20
C7H9NO2S
C -1.012 3.414 -0.552
H -0.387 3.919 0.179
H 0.893 -0.340 1.805
O 0.806 1.601 0.009
C -0.351 1.287 0.135
C -0.836 -0.089 0.524
C 0.263 -0.935 1.148
H 0.434 -2.248 -1.977
H -0.472 3.329 -1.490
H -1.706 0.005 1.169
H -0.184 -1.746 1.722
H -1.946 3.945 -0.691
C 1.066 -1.522 -0.016
S -1.350 -0.956 -1.010
C 0.038 -2.130 -0.972
C 2.039 -2.518 0.428
H 1.598 -0.711 -0.514
N 2.790 -3.322 0.785
H -0.304 -3.095 -0.604
O -1.380 2.112 -0.077

Structure: COC(=O)[C@@H]1C[C@@H](C#N)CS1

26
C8H12N2O4
C 1.967 -3.064 -3.086
C 1.037 -1.544 -1.581
C 0.182 1.136 0.433
C -0.356 0.522 -0.880
N -2.981 2.143 2.162
O 1.915 -1.725 -2.582
C 1.031 -0.133 -1.080
O 0.344 -2.428 -1.141
H 2.702 -3.048 -3.883
H 1.693 0.488 -1.677
H 2.267 -3.752 -2.299
H -2.962 1.585 2.994
H -1.100 -0.248 -0.675
H 0.599 2.121 0.225
O -1.817 2.999 0.425
H -1.030 0.067 4.326
C 1.272 0.050 0.440
O -1.392 0.675 3.678
H 0.936 -0.832 0.982
H -0.715 1.205 -1.644
H -3.711 2.814 2.004
H 2.271 0.329 0.764
H 0.993 -3.363 -3.465
C -0.760 1.249 1.587
N -0.486 0.538 2.615
C -1.901 2.219 1.358

Structure: COC(=O)[C@H]1C[C@@H](/C(=N/O)C(N)=O)C1

26
C8H12N2O4
C -0.366 0.877 -1.056
N -0.232 -3.080 0.812
C -0.813 2.144 -0.395
N 1.987 -2.844 2.264
H 1.218 -3.429 2.535
C 0.285 -1.132 -0.624
H -0.465 4.660 0.225
C 0.560 -2.148 0.434
O -1.169 2.228 0.755
H -1.485 -0.312 0.371
H -0.985 5.192 -1.399
C -1.089 -0.418 -0.638
H 0.495 -1.568 -1.603
H -1.855 -0.811 -1.297
H 2.900 -3.004 2.648
C 0.946 0.259 -0.505
O -1.421 -3.086 0.088
H 1.081 0.536 0.539
H -1.900 -3.820 0.479
C 1.912 -2.162 1.097
H -2.141 4.412 -0.283
O 2.852 -1.581 0.588
H 1.866 0.434 -1.052
C -1.110 4.446 -0.623
O -0.743 3.199 -1.224
H -0.326 1.004 -2.135

Structure: COC(=O)[C@H]1C[C@@H](/C(=N\O)C(N)=O)C1

26
C8H12N2O4
O 0.048 2.789 0.609
N 1.826 -3.154 -2.119
O 2.207 -3.555 0.447
H 2.237 -3.777 -1.451
C -1.020 0.680 1.089
H -1.276 0.250 -1.137
H 1.090 0.439 -0.524
C -0.956 -0.192 -0.199
O -2.190 2.639 0.542
H -1.473 -1.138 -0.045
C -0.958 2.138 0.741
H -1.656 4.139 -0.790
C 0.567 -0.334 0.037
H 0.228 -0.760 2.154
H -3.258 4.255 -0.008
C 0.348 0.099 1.499
C 1.221 -2.013 -1.733
H 1.824 -3.359 -3.101
H 1.068 0.795 1.918
H 2.461 -3.875 1.314
C 1.198 -1.656 -0.259
H -1.771 4.640 0.903
O 0.692 -1.244 -2.517
N 1.623 -2.317 0.752
H -1.869 0.501 1.743
C -2.212 4.010 0.134

Structure: COC(=O)[C@H]1C[C@H](/C(=N/O)C(N)=O)C1